## Reaction enthalpies from bond strengths, computed (gas phase, 298.15 K, bond dissociation enthalpies in kcal/mol, from a machine-learned potential, ±0.5 kcal/mol)

C=CC(Cl)OC#N + OO → O + C=CC(O)(Cl)OC#N; broken H-C in C=CC(Cl)OC#N 87.0, O-O in OO 50.1; formed H-O in O 118.6, C-O in C=CC(O)(Cl)OC#N 90.7; ΔH 137.1 - 209.3 = -72.2 kcal/mol